# Enthalpies of homolysis (calculated, gas phase, 298.15 K, some bonds left out, from a machine-learned potential, ±2 kJ/mol)

## CSCCCCC=[N+]=[N-]

bond,radicals formed,enthalpy of homolysis (kJ/mol)
C-H,CSCC[CH]CC=[N+]=[N-] + [H],414
C-H,CSC[CH]CCC=[N+]=[N-] + [H],409
C-H,CSCCCC[C]=[N+]=[N-] + [H],398
C-H,[CH2]SCCCCC=[N+]=[N-] + [H],392
C-H,CS[CH]CCCC=[N+]=[N-] + [H],386
C-C,[CH2]CSC + [CH2]CC=[N+]=[N-],372
C-C,[CH2]CCCSC + [CH]=[N+]=[N-],361
C-C,[CH2]SC + [CH2]CCC=[N+]=[N-],342
C-H,CSCCC[CH]C=[N+]=[N-] + [H],311
C-S,[CH3] + [N-]=[N+]=CCCCC[S],307
C-S,C[S] + [CH2]CCCC=[N+]=[N-],304
C-C,[CH2]CCSC + [CH2]C=[N+]=[N-],298

## C1CC2CSC2CCN1

bond,radicals formed,enthalpy of homolysis (kJ/mol)
C-H,[CH]1CNCCC2SCC12 + [H],411
C-H,[CH]1CNCCC2CSC12 + [H],411
N-H,C1CC2CSC2CC[N]1 + [H],398
C-H,C1C[C]2CSC2CCN1 + [H],398
C-H,[CH]1SC2CCNCCC12 + [H],390
C-H,[CH]1CC2CSC2CCN1 + [H],383
C-H,[CH]1CC2SCC2CCN1 + [H],381
C-H,C1C[C]2SCC2CCN1 + [H],380

## C#Cc1cncc(OC)c1

bond,radicals formed,enthalpy of homolysis (kJ/mol)
C-C,[C]#C + COc1c[c]cnc1,583
C-H,[C]#Cc1cncc(OC)c1 + [H],548
C-H,C#Cc1[c]c(OC)cnc1 + [H],475
C-H,C#Cc1[c]ncc(OC)c1 + [H],457
C-H,C#Cc1cn[c]c(OC)c1 + [H],444
C-O,C#Cc1c[c]cnc1 + C[O],425
C-H,C#Cc1cncc(O[CH2])c1 + [H],411
C-O,C#Cc1cncc([O])c1 + [CH3],279

## C=CC(N)C(=O)OCC=O

bond,radicals formed,enthalpy of homolysis (kJ/mol)
C-H,[CH]=CC(N)C(=O)OCC=O + [H],464
C-H,C=[C]C(N)C(=O)OCC=O + [H],460
N-H,C=CC([NH])C(=O)OCC=O + [H],424
C-O,C=CC(N)[C]=O + [O]CC=O,413
C-H,C=CC(N)C(=O)OC[C]=O + [H],373
C-H,C=CC(N)C(=O)O[CH]C=O + [H],371
C-C,[CH2]OC(=O)C(N)C=C + [CH]=O,340
C-C,[CH]=C + N[CH]C(=O)OCC=O,333
C-C,C=C[CH]N + O=[C]OCC=O,302
C-H,C=C[C](N)C(=O)OCC=O + [H],294
C-N,C=C[CH]C(=O)OCC=O + [NH2],287

## C=Cc1cc(C2CC2)nc(S(C)(=O)=O)n1

bond,radicals formed,enthalpy of homolysis (kJ/mol)
C-H,C=Cc1[c]c(C2CC2)nc(S(C)(=O)=O)n1 + [H],480
C-C,[CH]=C + CS(=O)(=O)c1n[c]cc(C2CC2)n1,479
C-C,C=Cc1c[c]nc(S(C)(=O)=O)n1 + [CH]1CC1,478
C-H,[CH]=Cc1cc(C2CC2)nc(S(C)(=O)=O)n1 + [H],472
C-H,C=[C]c1cc(C2CC2)nc(S(C)(=O)=O)n1 + [H],466
C-H,C=Cc1cc(C2[CH]C2)nc(S(C)(=O)=O)n1 + [H],465
C-H,[CH2]S(=O)(=O)c1nc(C=C)cc(C2CC2)n1 + [H],440
C-H,C=Cc1cc([C]2CC2)nc(S(C)(=O)=O)n1 + [H],429
C-S,C=Cc1cc(C2CC2)n[c]n1 + C[S](=O)=O,312
C-S,C=Cc1cc(C2CC2)nc([S](=O)=O)n1 + [CH3],309

## Clc1cccc(C=CCC2CC2)c1

bond,radicals formed,enthalpy of homolysis (kJ/mol)
C-C,Clc1c[c]ccc1 + [CH]=CCC1CC1,489
C-H,Clc1[c]ccc(C=CCC2CC2)c1 + [H],480
C-H,Clc1[c]c(C=CCC2CC2)ccc1 + [H],475
C-H,Clc1c[c]cc(C=CCC2CC2)c1 + [H],472
C-H,Clc1cc[c]c(C=CCC2CC2)c1 + [H],471
C-H,Clc1cccc(C=CCC2[CH]C2)c1 + [H],455
C-H,Clc1cccc(C=[C]CC2CC2)c1 + [H],451
C-H,Clc1cccc(C=CC[C]2CC2)c1 + [H],446
C-H,Clc1cccc([C]=CCC2CC2)c1 + [H],436
C-C,[CH]=Cc1cccc(Cl)c1 + [CH2]C1CC1,412
C-Cl,[Cl] + [c]1cccc(C=CCC2CC2)c1,405
C-C,[CH2]C=Cc1cccc(Cl)c1 + [CH]1CC1,333
C-H,Clc1cccc(C=C[CH]C2CC2)c1 + [H],331